## Reaction enthalpies from bond strengths (calculated, isolated molecules, 298.15 K, bond dissociation enthalpies in kJ/mol, ±1.9 kJ/mol)

C=COCC(=O)O + C → C=COC(C)C(=O)O + [H][H]
Broken: C-H in C=COCC(=O)O 374.8, C-H in C 438.0
Formed: C-C in C=COC(C)C(=O)O 341.9, H-H in [H][H] 435.4
ΔH = 812.8 - 777.3 = 35.5 kJ/mol

C=COCC(F)(F)F + OO → C=CO + OOCC(F)(F)F
Broken: C-O in C=COCC(F)(F)F 423.0, O-O in OO 209.5
Formed: C-O in C=CO 458.8, O-O in OOCC(F)(F)F 185.5
ΔH = 632.5 - 644.3 = -11.8 kJ/mol

C=COCC1CCC1 + C → C=COC(C)C1CCC1 + [H][H]
Broken: C-H in C=COCC1CCC1 401.2, C-H in C 438.0
Formed: C-C in C=COC(C)C1CCC1 364.2, H-H in [H][H] 435.4
ΔH = 839.2 - 799.6 = 39.6 kJ/mol

C=COCC=O + N → C=CN + O=CCO
Broken: C-O in C=COCC=O 421.6, N-H in N 448.6
Formed: C-N in C=CN 427.3, O-H in O=CCO 454.2
ΔH = 870.2 - 881.5 = -11.3 kJ/mol

C=COCCCl + C → C=COC(C)CCl + [H][H]
Broken: C-H in C=COCCCl 398.8, C-H in C 438.0
Formed: C-C in C=COC(C)CCl 363.3, H-H in [H][H] 435.4
ΔH = 836.8 - 798.7 = 38.1 kJ/mol